Computed electron affinities of radicals (gas phase, 298.15 K, machine-learned potential, ±0.6 kcal/mol)

radical: anion | electron affinity (kcal/mol)
[CH2]C(=O)C1C(=O)NC(=O)C1N(C)C: [CH2-]C(=O)C1C(=O)NC(=O)C1N(C)C | 57.0
CC(=O)[C]1C(=O)NC(=O)C1N(C)C: CC(=O)[C-]1C(=O)NC(=O)C1N(C)C | 74.3
CC(=O)C1C(=O)[N]C(=O)C1N(C)C: CC(=O)C1C(=O)[N-]C(=O)C1N(C)C | 83.9
CC(=O)C1[C](N(C)C)C(=O)NC1=O: CC(=O)C1C(=O)NC(=O)[C-]1N(C)C | 42.7